## Calculated enthalpies of isomers of C9H14ClFN4O3Si (isolated molecules, 298.15 K, ±0.3 kcal/mol)

isomer: ΔH relative to the lowest isomer listed (kcal/mol)
C[Si@@]([C@H](F)Cl)([C@@H]1CCCc2nn[nH]c21)[C@H](O)[N+](=O)[O-]: 2.1
C[Si@@]([C@H](F)Cl)([C@H](O)[N+](=O)[O-])[C@H]1CCCc2nn[nH]c21: 1.2
C[Si@@]([C@H](F)Cl)([C@@H]1CCCc2nn[nH]c21)[C@@H](O)[N+](=O)[O-]: 0.0
C[Si@@]([C@@H]1CCCc2nn[nH]c21)([C@H](O)[N+](=O)[O-])[C@@H](F)Cl: 1.4